Conformers (calculated, isolated molecules, atoms numbered as in the SMILES, hydrogens last, ±0.1 kcal/mol)

**CC(C)[C@@H]1[C@H](S(N)(=O)=O)[C@@H](B(O)O)CC[C@@H]1F**

| conformer | shape | ΔE (kcal/mol) |
| --- | --- | --- |
| 1 | C1-C2-C4-C5 -33°; C4-C5-S6-N7 131°; C5-S6-N7-H27 -74°; C5-C10-B11-O12 -144°; C10-B11-O12-H30 12°; C2 on C4 axial; S6 on C5 equatorial; B11 on C10 equatorial; F17 on C16 equatorial; hydrogen bond N7-H···O13 2.11 Å | 0.00 |
| 2 | C1-C2-C4-C5 -91°; C4-C5-S6-N7 47°; C5-S6-N7-H27 -107°; C5-C10-B11-O12 79°; C10-B11-O12-H30 -178°; C2 on C4 axial; S6 on C5 equatorial; B11 on C10 equatorial; F17 on C16 equatorial | 0.92 |
| 3 | C1-C2-C4-C5 85°; C4-C5-S6-N7 -85°; C5-S6-N7-H27 140°; C5-C10-B11-O12 -104°; C10-B11-O12-H30 178°; C2 on C4 axial; S6 on C5 equatorial; B11 on C10 equatorial; F17 on C16 equatorial; hydrogen bond N7-H···O12 2.27 Å | 1.17 |

**CS[C@@H]1C(=O)NC(=O)[C@H]1C(C)=O**

| conformer | shape | ΔE (kcal/mol) |
| --- | --- | --- |
| 1 | C1-S2-C3-C4 -70°; C7-C9-C10-C11 -76° | 0.00 |
| 2 | C1-S2-C3-C4 52°; C7-C9-C10-C11 -77° | 1.06 |
| 3 | C1-S2-C3-C4 -176°; C7-C9-C10-C11 -73° | 1.70 |

**FC(F)(F)Oc1cnnc(NCc2cncc3c(Br)coc23)c1**

| conformer | shape | ΔE (kcal/mol) |
| --- | --- | --- |
| 1 | F1-C2-O5-C6 60°; C2-O5-C6-C7 -179°; N9-C10-N11-C12 17°; C10-N11-C12-C13 69°; N11-C12-C13-C14 -112° | 0.00 |
| 2 | F1-C2-O5-C6 60°; C2-O5-C6-C7 -179°; N9-C10-N11-C12 17°; C10-N11-C12-C13 70°; N11-C12-C13-C14 -108° | 0.02 |
| 3 | F1-C2-O5-C6 67°; C2-O5-C6-C7 166°; N9-C10-N11-C12 -165°; C10-N11-C12-C13 59°; N11-C12-C13-C14 59° | 0.43 |
| 4 | F1-C2-O5-C6 58°; C2-O5-C6-C7 5°; N9-C10-N11-C12 17°; C10-N11-C12-C13 70°; N11-C12-C13-C14 -108° | 0.75 |
| 5 | F1-C2-O5-C6 -179°; C2-O5-C6-C7 179°; N9-C10-N11-C12 12°; C10-N11-C12-C13 178°; N11-C12-C13-C14 110° | 1.42 |

**COC(=O)c1nc(N)cs1**

| conformer | shape | ΔE (kcal/mol) |
| --- | --- | --- |
| 1 | C1-O2-C3-O4 0°; O2-C3-C5-N6 0°; N6-C7-N8-H14 23° | 0.00 |
| 2 | C1-O2-C3-O4 0°; O2-C3-C5-N6 -180°; N6-C7-N8-H14 -153° | 0.66 |
| 3 | C1-O2-C3-O4 -173°; O2-C3-C5-N6 10°; N6-C7-N8-H14 154° | 6.97 |

**CC(=O)NCC(=O)/C=C/CCO**

| conformer | shape | ΔE (kcal/mol) |
| --- | --- | --- |
| 1 | C1-C2-N4-C5 175°; C2-N4-C5-C6 -103°; N4-C5-C6-O7 -96°; C5-C6-C8-C9 15°; C8-C9-C10-C11 116°; hydrogen bond O12-H···O3 1.96 Å | 0.00 |
| 2 | C1-C2-N4-C5 -180°; C2-N4-C5-C6 -176°; N4-C5-C6-O7 0°; C5-C6-C8-C9 -176°; C8-C9-C10-C11 109° | 1.67 |
| 3 | C1-C2-N4-C5 180°; C2-N4-C5-C6 -178°; N4-C5-C6-O7 0°; C5-C6-C8-C9 0°; C8-C9-C10-C11 119° | 2.34 |
| 4 | C1-C2-N4-C5 180°; C2-N4-C5-C6 178°; N4-C5-C6-O7 1°; C5-C6-C8-C9 -174°; C8-C9-C10-C11 -116° | 2.42 |
| 5 | C1-C2-N4-C5 -179°; C2-N4-C5-C6 176°; N4-C5-C6-O7 1°; C5-C6-C8-C9 0°; C8-C9-C10-C11 -116° | 2.69 |

**CC(=O)NCC(=O)/C=C\CCO**

| conformer | shape | ΔE (kcal/mol) |
| --- | --- | --- |
| 1 | C1-C2-N4-C5 177°; C2-N4-C5-C6 -177°; N4-C5-C6-O7 0°; C5-C6-C8-C9 159°; C8-C9-C10-C11 95°; hydrogen bond O12-H···O7 1.99 Å | 0.00 |
| 2 | C1-C2-N4-C5 169°; C2-N4-C5-C6 -69°; N4-C5-C6-O7 -6°; C5-C6-C8-C9 -115°; C8-C9-C10-C11 97°; hydrogen bond O12-H···O3 1.88 Å | 0.21 |
| 3 | C1-C2-N4-C5 -180°; C2-N4-C5-C6 178°; N4-C5-C6-O7 1°; C5-C6-C8-C9 166°; C8-C9-C10-C11 91° | 1.62 |
| 4 | C1-C2-N4-C5 -179°; C2-N4-C5-C6 173°; N4-C5-C6-O7 0°; C5-C6-C8-C9 166°; C8-C9-C10-C11 86° | 1.70 |
| 5 | C1-C2-N4-C5 -179°; C2-N4-C5-C6 -177°; N4-C5-C6-O7 -2°; C5-C6-C8-C9 -166°; C8-C9-C10-C11 -99° | 2.31 |